**Deprotonation enthalpies of Nc1ccc2ccc(C(F)(F)F)nc2c1, calculated (gas phase, 298.15 K, from a machine-learned potential, ±0.6 kcal/mol)**

ion formed	atom	deprotonation enthalpy (kcal/mol)
[NH-]c1ccc2ccc(C(F)(F)F)nc2c1	N	348.8